Computed deprotonation enthalpies of NNC1CC([N+](=O)[O-])C(C(=O)NC2CCCNCCC2)CCN1 (gas phase, 298.15 K, ±3 kJ/mol)

{"ion_formed": "NNC1C[C-]([N+](=O)[O-])C(C(=O)NC2CCCNCCC2)CCN1", "atom": "C", "deprotonation_enthalpy_kj_per_mol": 1428.2}
{"ion_formed": "NNC1CC([N+](=O)[O-])C(C(=O)[N-]C2CCCNCCC2)CCN1", "atom": "N", "deprotonation_enthalpy_kj_per_mol": 1457.5}
{"ion_formed": "NNC1CC([N+](=O)[O-])[C-](C(=O)NC2CCCNCCC2)CCN1", "atom": "C", "deprotonation_enthalpy_kj_per_mol": 1511.0}
{"ion_formed": "N[N-]C1CC([N+](=O)[O-])C(C(=O)NC2CCCNCCC2)CCN1", "atom": "N", "deprotonation_enthalpy_kj_per_mol": 1528.8}
{"ion_formed": "NNC1CC([N+](=O)[O-])C(C(=O)NC2CCCNCCC2)CC[N-]1", "atom": "N", "deprotonation_enthalpy_kj_per_mol": 1540.8}
{"ion_formed": "[NH-]NC1CC([N+](=O)[O-])C(C(=O)NC2CCCNCCC2)CCN1", "atom": "N", "deprotonation_enthalpy_kj_per_mol": 1584.6}
{"ion_formed": "NNC1CC([N+](=O)[O-])C(C(=O)NC2CCC[N-]CCC2)CCN1", "atom": "N", "deprotonation_enthalpy_kj_per_mol": 1604.7}